A distorted molecule: calculated positions (bohr), displacements from the relaxed shape (bohr), forces (hartree/bohr, ±0.00018) and work on the way back, half of force times distance (hartree); atoms in the order of the SMILES, hydrogens last

C=C[C@H](OC/C=C\C(F)(F)F)C(F)(F)F:

atom x y z dx dy dz Fx Fy Fz work
C1 -1.562 4.432 -1.622 -0.084 0.047 0.180 0.0121 -0.3822 0.0083 0.0087
C2 0.361 3.067 -2.708 -0.127 -0.023 -0.020 0.0749 0.0215 0.0073 0.0051
C3 0.804 -0.035 -2.400 0.133 -0.310 0.100 -0.0544 0.1250 0.0430 0.0208
O4 2.997 -0.514 -1.147 0.177 -0.047 -0.054 -0.0043 -0.0050 0.0182 0.0008
C5 2.389 -0.440 1.391 0.028 0.058 -0.160 0.0819 -0.0381 0.0546 0.0043
C6 1.243 -2.611 2.549 0.327 0.221 0.293 -0.1313 -0.1514 -0.0519 0.0458
C7 -1.191 -2.952 3.798 -0.085 0.022 0.052 0.0627 0.0072 0.0008 0.0026
C8 -1.988 -0.477 5.325 0.313 0.256 0.332 -0.4062 -0.3183 -0.3610 0.1642
F9 -4.163 -1.624 6.738 -0.013 -0.167 0.190 0.0268 0.0540 -0.0134 0.0060
F10 -0.552 0.254 6.457 0.102 -0.367 0.099 0.3570 0.2410 0.3119 0.0106
F11 -2.926 1.063 3.151 0.403 0.195 -0.157 0.0078 -0.0014 0.0625 0.0035
C12 1.111 -0.900 -4.870 0.141 0.064 0.205 -0.0387 -0.0992 -0.1011 0.0163
F13 2.906 -0.224 -6.418 -0.145 -0.036 -0.156 0.0301 0.0139 0.0205 0.0040
F14 -0.963 -0.487 -6.390 0.045 -0.073 0.154 0.0021 -0.0118 0.0302 -0.0028
F15 1.427 -3.574 -4.542 0.336 -0.100 0.328 -0.0091 0.0320 -0.0172 0.0059
H16 -3.045 2.924 -1.214 0.025 -0.513 -0.274 0.0042 0.0463 0.0081 0.0129
H17 -1.446 6.015 -1.898 0.099 -0.406 0.022 -0.0032 0.3121 -0.0376 0.0639
H18 2.495 4.203 -3.518 0.400 0.168 0.012 -0.0713 -0.0358 0.0241 0.0171
H19 -1.073 -0.427 -1.309 -0.007 0.077 0.377 0.0341 -0.0169 -0.0285 0.0061
H20 4.176 -0.733 2.516 -0.044 -0.187 0.083 -0.0005 0.0317 -0.0171 0.0037
H21 1.293 0.998 2.035 -0.120 -0.233 -0.114 -0.0170 0.0642 0.0050 0.0067
H22 1.332 -4.607 1.113 -0.296 -0.048 -0.307 0.0160 0.0554 0.0469 0.0109
H23 -2.120 -4.969 4.276 -0.108 -0.212 0.130 0.0262 0.0558 -0.0135 0.0082

Sum of the work: 0.4254 hartree. Energy above the relaxed shape: 0.3944 hartree